# Conformers, computed (isolated molecules, atoms numbered as in the SMILES, hydrogens last, ±0.1 kcal/mol)

## CN[C@@H]1[C@H](CO)Sc2ccncc2[C@H]1C#N

| conformer | shape | relative energy (kcal/mol) |
| --- | --- | --- |
| 1 | C1-N2-C3-C4 -173°; C3-C4-C5-O6 -65°; C4-C5-O6-H25 42°; hydrogen bond O6-H···N2 2.00 Å | 0.00 |
| 2 | C1-N2-C3-C4 -73°; C3-C4-C5-O6 63°; C4-C5-O6-H25 -43°; hydrogen bond O6-H···N2 1.96 Å | 0.18 |
| 3 | C1-N2-C3-C4 -180°; C3-C4-C5-O6 49°; C4-C5-O6-H25 -79° | 1.63 |
| 4 | C1-N2-C3-C4 -69°; C3-C4-C5-O6 170°; C4-C5-O6-H25 62° | 2.11 |
| 5 | C1-N2-C3-C4 -172°; C3-C4-C5-O6 66°; C4-C5-O6-H25 -174° | 2.21 |

## CN[C@H]1[C@H](C#N)c2cnccc2S[C@@H]1CO

| conformer | shape | relative energy (kcal/mol) |
| --- | --- | --- |
| 1 | C1-N2-C3-C4 105°; S13-C14-C15-O16 161°; C14-C15-O16-H29 49°; hydrogen bond O16-H···N2 1.97 Å | 0.00 |
| 2 | C1-N2-C3-C4 -50°; S13-C14-C15-O16 60°; C14-C15-O16-H29 -63° | 0.29 |
| 3 | C1-N2-C3-C4 -54°; S13-C14-C15-O16 -79°; C14-C15-O16-H29 -71°; hydrogen bond O16-H···N2 2.27 Å | 0.66 |
| 4 | C1-N2-C3-C4 128°; S13-C14-C15-O16 -68°; C14-C15-O16-H29 60° | 1.03 |
| 5 | C1-N2-C3-C4 166°; S13-C14-C15-O16 -67°; C14-C15-O16-H29 179° | 3.14 |

## CN[C@@H]1[C@@H](COc2ccc3nsnc3c2)CNC[C@H]2CCCC[C@@H]21

| conformer | shape | relative energy (kcal/mol) |
| --- | --- | --- |
| 1 | C1-N2-C3-C4 -76°; C3-C4-C5-O6 -49°; C4-C5-O6-C7 175°; C5-O6-C7-C8 -178° | 0.00 |
| 2 | C1-N2-C3-C4 -124°; C3-C4-C5-O6 69°; C4-C5-O6-C7 -175°; C5-O6-C7-C8 179°; C18 on C19 equatorial; C3 on C24 equatorial | 0.73 |
| 3 | C1-N2-C3-C4 -72°; C3-C4-C5-O6 -157°; C4-C5-O6-C7 -171°; C5-O6-C7-C8 -6° | 2.39 |
| 4 | C1-N2-C3-C4 -61°; C3-C4-C5-O6 -167°; C4-C5-O6-C7 180°; C5-O6-C7-C8 -179° | 5.40 |
| 5 | C1-N2-C3-C4 -76°; C3-C4-C5-O6 177°; C4-C5-O6-C7 77°; C5-O6-C7-C8 -177° | 5.48 |

## CN[C@@H]1[C@@H](COc2ccc3nsnc3c2)CNC[C@H]2CCCC[C@H]21

| conformer | shape | relative energy (kcal/mol) |
| --- | --- | --- |
| 1 | C1-N2-C3-C4 -168°; C3-C4-C5-O6 -61°; C4-C5-O6-C7 176°; C5-O6-C7-C8 -178°; C18 on C19 axial; C3 on C24 equatorial | 0.00 |
| 2 | C1-N2-C3-C4 -169°; C3-C4-C5-O6 72°; C4-C5-O6-C7 -176°; C5-O6-C7-C8 178°; C18 on C19 axial; C3 on C24 equatorial | 3.79 |
| 3 | C1-N2-C3-C4 -72°; C3-C4-C5-O6 -178°; C4-C5-O6-C7 76°; C5-O6-C7-C8 -175°; C18 on C19 axial; C3 on C24 equatorial | 4.03 |
| 4 | C1-N2-C3-C4 -63°; C3-C4-C5-O6 -166°; C4-C5-O6-C7 -179°; C5-O6-C7-C8 178° | 5.55 |
| 5 | C1-N2-C3-C4 -64°; C3-C4-C5-O6 -57°; C4-C5-O6-C7 174°; C5-O6-C7-C8 -176° | 5.60 |

## CN[C@@H]1[C@H](COc2ccc3nsnc3c2)CNC[C@@H]2CCCC[C@H]21

| conformer | shape | relative energy (kcal/mol) |
| --- | --- | --- |
| 1 | C1-N2-C3-C4 -157°; C3-C4-C5-O6 63°; C4-C5-O6-C7 77°; C5-O6-C7-C8 -177°; C18 on C19 equatorial; C3 on C24 equatorial | 0.00 |
| 2 | C1-N2-C3-C4 -70°; C3-C4-C5-O6 154°; C4-C5-O6-C7 -75°; C5-O6-C7-C8 175°; C18 on C19 equatorial; C3 on C24 equatorial | 1.45 |
| 3 | C1-N2-C3-C4 -155°; C3-C4-C5-O6 -69°; C4-C5-O6-C7 104°; C5-O6-C7-C8 -173°; C18 on C19 equatorial; C3 on C24 equatorial | 2.24 |
| 4 | C1-N2-C3-C4 -161°; C3-C4-C5-O6 165°; C4-C5-O6-C7 173°; C5-O6-C7-C8 5°; C18 on C19 equatorial; C3 on C24 equatorial | 2.47 |
| 5 | C1-N2-C3-C4 -141°; C3-C4-C5-O6 -174°; C4-C5-O6-C7 -78°; C5-O6-C7-C8 176°; C18 on C19 equatorial; C3 on C24 equatorial | 3.16 |

## CN[C@@H]1[C@@H](Cc2ccccc2)O[C@@H](C)[C@]1(O)B(O)O

| conformer | shape | relative energy (kcal/mol) |
| --- | --- | --- |
| 1 | C1-N2-C3-C4 -72°; C3-C4-C5-C6 -69°; C4-C5-C6-C7 101°; C13-C15-O16-H37 -159°; C13-C15-B17-O18 159°; hydrogen bond O16-H···O18 2.25 Å | 0.00 |
| 2 | C1-N2-C3-C4 -69°; C3-C4-C5-C6 56°; C4-C5-C6-C7 78°; C13-C15-O16-H37 54°; C13-C15-B17-O18 159° | 0.34 |